Computed reaction energies (gas phase, 298.15 K, machine-learned potential, ±0.8 kcal/mol)

{"reaction": "CC(C)c1ccc(OC(F)(F)F)cc1 + O[N+](=O)[O-] → CC(C)c1ccc(OC(F)(F)F)c([N+](=O)[O-])c1 + O", "delta_h_kcal_per_mol": -23.3, "delta_g_kcal_per_mol": -21.7}
{"reaction": "CCc1ccc(-c2ccccc2)cc1 + O[N+](=O)[O-] → CCc1ccc(-c2cccc([N+](=O)[O-])c2)cc1 + O", "delta_h_kcal_per_mol": -30.8, "delta_g_kcal_per_mol": -29.3}
{"reaction": "CCc1ccc(-c2ccncc2)cc1 + ClCl → CC(Cl)c1ccc(-c2ccncc2)cc1 + Cl", "delta_h_kcal_per_mol": -29.9, "delta_g_kcal_per_mol": -28.9}
{"reaction": "CN(C)c1ccc(C(N)=O)cc1 + ClCl → CN(C)c1ccc(C(N)=O)cc1Cl + Cl", "delta_h_kcal_per_mol": -26.5, "delta_g_kcal_per_mol": -25.4}
{"reaction": "CN(C)c1ccc(Cc2ccccc2)cc1 + C → Cc1ccc(N(C)C)cc1 + Cc1ccccc1", "delta_h_kcal_per_mol": 2.9, "delta_g_kcal_per_mol": -1.1}
{"reaction": "CN(C)c1ccc(N(C)C)cc1 + O[N+](=O)[O-] → CN(C)c1ccc(N(C)C)c([N+](=O)[O-])c1 + O", "delta_h_kcal_per_mol": -26.9, "delta_g_kcal_per_mol": -25.5}
{"reaction": "CN(C)c1ccc(S(C)(=O)=O)cc1 + ClCl → CN(C)c1ccc(S(C)(=O)=O)cc1Cl + Cl", "delta_h_kcal_per_mol": -25.4, "delta_g_kcal_per_mol": -24.1}
{"reaction": "CN(C)c1ccc(S)cc1 + ClCl → CN(CCl)c1ccc(S)cc1 + Cl", "delta_h_kcal_per_mol": -32.8, "delta_g_kcal_per_mol": -32.4}
{"reaction": "COC(=O)c1ccc(SC)cc1 + OO → COC(=O)c1ccc(S(C)=O)cc1 + O", "delta_h_kcal_per_mol": -49.6, "delta_g_kcal_per_mol": -48.3}
{"reaction": "COCc1ccc(-c2ccc([N+](=O)[O-])cc2)cc1 + O[N+](=O)[O-] → COCc1ccc(-c2ccc([N+](=O)[O-])cc2)c([N+](=O)[O-])c1 + O", "delta_h_kcal_per_mol": -25.5, "delta_g_kcal_per_mol": -24.3}
{"reaction": "COCc1ccc(-c2cccs2)cc1 + ClCl → COC(Cl)c1ccc(-c2cccs2)cc1 + Cl", "delta_h_kcal_per_mol": -33.5, "delta_g_kcal_per_mol": -32.7}
{"reaction": "COCc1ccc(Cl)cc1 + ClCl → COCc1ccc(Cl)cc1Cl + Cl", "delta_h_kcal_per_mol": -29.5, "delta_g_kcal_per_mol": -29.0}